Conformers (computed, isolated molecules, atoms numbered as in the SMILES, hydrogens last, from a machine-learned potential, ±0.1 kcal/mol)

C#CC(=C)/C=C/c1ccc(C)cc1

conformer	shape	energy above the lowest (kcal/mol)
1	C2-C3-C5-C6 1°; C5-C6-C7-C8 -6°	0.00
2	C2-C3-C5-C6 -147°; C5-C6-C7-C8 13°	3.24

C#CC(=C)/C=C\c1ccc(C)cc1

conformer	shape	energy above the lowest (kcal/mol)
1	C2-C3-C5-C6 27°; C5-C6-C7-C8 -143°	0.00
2	C2-C3-C5-C6 -24°; C5-C6-C7-C8 -44°	0.02
3	C2-C3-C5-C6 135°; C5-C6-C7-C8 141°	0.56
4	C2-C3-C5-C6 -137°; C5-C6-C7-C8 -141°	0.56
5	C2-C3-C5-C6 -137°; C5-C6-C7-C8 -140°	0.58

C#CC(=C)/C=C\c1ccc(Cl)cc1

conformer	shape	energy above the lowest (kcal/mol)
1	C2-C3-C5-C6 23°; C5-C6-C7-C8 44°	0.00
2	C2-C3-C5-C6 136°; C5-C6-C7-C8 141°	0.77

C#CC(=C)/C=C\c1cccs1

conformer	shape	energy above the lowest (kcal/mol)
1	C2-C3-C5-C6 124°; C5-C6-C7-C8 -179°	0.00
2	C2-C3-C5-C6 -28°; C5-C6-C7-C8 -38°	0.08
3	C2-C3-C5-C6 131°; C5-C6-C7-C8 -35°	0.94

19
C#CC(=C)/C=C\c1cccs1 conformer 1, 0.00 kcal/mol
C -2.0817 1.1617 3.3831
C -1.2115 1.2207 2.5479
C -0.1601 1.2445 1.5743
C -0.0133 2.2848 0.7403
C 0.7737 0.0997 1.5958
C 1.0799 -0.7221 0.5793
C 0.5536 -0.8148 -0.7731
C 0.9816 -1.7569 -1.6808
C 0.2835 -1.7188 -2.9133
C -0.6761 -0.7482 -2.9256
S -0.7272 0.1247 -1.4534
H -2.8535 1.1206 4.1105
H -0.7051 3.1138 0.7586
H 0.8030 2.3080 0.0335
H 1.2400 -0.0989 2.5533
H 1.8140 -1.4920 0.7888
H 1.7694 -2.4589 -1.4502
H 0.4816 -2.3761 -3.7452
H -1.3519 -0.4917 -3.7239

19
C#CC(=C)/C=C\c1cccs1 conformer 2, 0.08 kcal/mol
C -1.1865 -1.7102 -1.3399
C -0.8326 -0.5698 -1.5145
C -0.4065 0.7731 -1.7822
C -1.1119 1.5256 -2.6481
C 0.8416 1.2917 -1.2054
C 1.4644 0.9403 -0.0659
C 0.9721 0.0546 0.9800
C -0.2997 -0.0758 1.4779
C -0.3886 -1.0155 2.5360
C 0.8195 -1.5811 2.8350
S 2.0647 -0.9694 1.8364
H -1.4875 -2.7131 -1.1642
H -0.7852 2.5253 -2.8973
H -2.0141 1.1503 -3.1060
H 1.3176 2.0572 -1.8059
H 2.4288 1.3979 0.1210
H -1.1338 0.4952 1.1011
H -1.3024 -1.2560 3.0562
H 1.0400 -2.3204 3.5858

19
C#CC(=C)/C=C\c1cccs1 conformer 3, 0.94 kcal/mol
C 1.5183 -2.9405 -2.2577
C 0.8120 -2.0100 -1.9518
C -0.0481 -0.9342 -1.5557
C 0.1175 0.3001 -2.0538
C -1.1454 -1.2829 -0.6272
C -1.4728 -0.6528 0.5111
C -0.7571 0.4468 1.1550
C 0.5887 0.7071 1.2219
C 0.8928 1.8659 1.9804
C -0.2244 2.4717 2.4843
S -1.6439 1.6286 2.0445
H 2.1481 -3.7474 -2.5385
H -0.5454 1.1005 -1.7602
H 0.9168 0.5153 -2.7472
H -1.7385 -2.1423 -0.9155
H -2.3562 -1.0041 1.0310
H 1.3294 0.0821 0.7485
H 1.8938 2.2320 2.1481
H -0.2859 3.3642 3.0828

C#C/C=C/C(=C)C#N

conformer	shape	energy above the lowest (kcal/mol)
1	C3-C4-C5-C6 180°	0.00
2	C3-C4-C5-C6 33°	3.52

13
C#C/C=C/C(=C)C#N conformer 1, 0.00 kcal/mol
C -2.1834 1.4957 2.4314
C -1.3777 1.2219 1.5745
C -0.4250 0.9277 0.5623
C -0.1797 -0.3241 0.1378
C 0.7909 -0.6535 -0.8973
C 1.0238 -1.9114 -1.3090
C 1.5235 0.4329 -1.4928
N 2.0927 1.3329 -1.9472
H -2.8905 1.7322 3.1870
H 0.1138 1.7624 0.1295
H -0.7179 -1.1572 0.5703
H 1.7497 -2.1253 -2.0774
H 0.4796 -2.7343 -0.8690

13
C#C/C=C/C(=C)C#N conformer 2, 3.52 kcal/mol
C -1.9105 2.2607 2.0247
C -1.3465 1.3569 1.4565
C -0.7025 0.2674 0.8091
C 0.2134 0.4278 -0.1595
C 0.8483 -0.7008 -0.8531
C 0.2497 -1.8739 -1.1107
C 2.2026 -0.4923 -1.2943
N 3.2893 -0.2989 -1.6445
H -2.3981 3.0625 2.5212
H -0.9697 -0.7286 1.1409
H 0.5257 1.4237 -0.4445
H 0.7817 -2.6716 -1.6058
H -0.7835 -2.0330 -0.8399

C#C/C=C/C(=C)C(=O)OC

conformer	shape	energy above the lowest (kcal/mol)
1	C3-C4-C5-C6 180°; C4-C5-C7-O8 -9°; C5-C7-O9-C10 179°	0.00
2	C3-C4-C5-C6 -29°; C4-C5-C7-O8 7°; C5-C7-O9-C10 -179°	0.94
3	C3-C4-C5-C6 -34°; C4-C5-C7-O8 -179°; C5-C7-O9-C10 179°	1.11
4	C3-C4-C5-C6 -176°; C4-C5-C7-O8 -163°; C5-C7-O9-C10 179°	1.15

18
C#C/C=C/C(=C)C(=O)OC conformer 1, 0.00 kcal/mol
C 0.2869 -0.6979 4.5953
C 0.1574 -0.6014 3.3978
C -0.0194 -0.5099 1.9885
C 0.6622 0.3871 1.2517
C 0.5777 0.6139 -0.1878
C 1.3373 1.5662 -0.7577
C -0.3335 -0.2097 -1.0382
O -0.9261 -1.1937 -0.6684
O -0.4258 0.2619 -2.2911
C -1.2658 -0.5154 -3.1506
H 0.4049 -0.7805 5.6467
H -0.7177 -1.1879 1.5231
H 1.3576 1.0414 1.7645
H 1.2967 1.7607 -1.8167
H 2.0108 2.1561 -0.1519
H -1.2398 -0.0135 -4.1106
H -2.2791 -0.5480 -2.7597
H -0.8843 -1.5294 -3.2349

18
C#C/C=C/C(=C)C(=O)OC conformer 2, 0.94 kcal/mol
C -4.2181 -2.1776 -0.4353
C -3.1741 -1.7521 -0.0012
C -1.9501 -1.2693 0.5390
C -1.1853 -0.3555 -0.0815
C 0.0607 0.1721 0.4812
C 0.3105 0.2744 1.7945
C 1.0506 0.6574 -0.5247
O 0.8163 0.7379 -1.7058
O 2.2265 1.0012 0.0183
C 3.1898 1.4839 -0.9246
H -5.1335 -2.5459 -0.8260
H -1.6392 -1.6865 1.4891
H -1.4661 0.0050 -1.0612
H -0.4353 -0.0114 2.5222
H 1.2529 0.6585 2.1507
H 2.8253 2.3869 -1.4070
H 3.3870 0.7304 -1.6821
H 4.0820 1.6907 -0.3457

18
C#C/C=C/C(=C)C(=O)OC conformer 3, 1.11 kcal/mol
C 1.8941 3.9564 -0.4088
C 1.4927 2.9461 0.1179
C 1.0298 1.7676 0.7671
C 0.6908 0.6513 0.1010
C 0.2651 -0.5821 0.7703
C 0.7432 -0.9918 1.9528
C -0.7375 -1.4658 0.1001
O -1.1739 -2.4886 0.5646
O -1.1012 -0.9847 -1.0986
C -2.0514 -1.7983 -1.7958
H 2.2469 4.8384 -0.8821
H 0.9469 1.8020 1.8466
H 0.7157 0.6520 -0.9796
H 0.3702 -1.9027 2.3965
H 1.5122 -0.4341 2.4667
H -2.9503 -1.9222 -1.1985
H -1.6248 -2.7757 -2.0048
H -2.2683 -1.2678 -2.7154

18
C#C/C=C/C(=C)C(=O)OC conformer 4, 1.15 kcal/mol
C 2.4359 -1.5637 -3.1452
C 1.7821 -1.1096 -2.2362
C 1.0308 -0.5458 -1.1670
C 0.0139 -1.2140 -0.5916
C -0.8343 -0.8084 0.5256
C -1.7534 -1.6633 1.0063
C -0.7708 0.5205 1.2151
O -1.2600 0.7380 2.2948
O -0.1396 1.4614 0.4990
C -0.0986 2.7488 1.1288
H 3.0043 -1.9702 -3.9439
H 1.3058 0.4432 -0.8373
H -0.2095 -2.2041 -0.9721
H -2.3766 -1.3824 1.8411
H -1.8788 -2.6419 0.5661
H -1.1070 3.1245 1.2780
H 0.4535 3.3862 0.4480
H 0.4025 2.6808 2.0905